# Conformers, computed (gas phase, atoms numbered as in the SMILES, hydrogens last, from a machine-learned potential, ±0.004 eV)

## O=C(/C=C\B(O)O)Cc1ccc(C(F)(F)F)cc1

| conformer | shape | ΔE (eV) |
| --- | --- | --- |
| 1 | O1-C2-C3-C4 3°; C3-C4-B5-O6 -2°; C4-B5-O6-H21 1°; C4-B5-O7-H22 180°; O1-C2-C8-C9 109°; hydrogen bond O6-H···O1 1.73 Å | 0.000 |
| 2 | O1-C2-C3-C4 -2°; C3-C4-B5-O6 93°; C4-B5-O6-H21 -13°; C4-B5-O7-H22 -177°; O1-C2-C8-C9 112° | 0.195 |
| 3 | O1-C2-C3-C4 1°; C3-C4-B5-O6 94°; C4-B5-O6-H21 -10°; C4-B5-O7-H22 11°; O1-C2-C8-C9 -104° | 0.280 |
| 4 | O1-C2-C3-C4 165°; C3-C4-B5-O6 -85°; C4-B5-O6-H21 1°; C4-B5-O7-H22 -7°; O1-C2-C8-C9 96° | 0.348 |

## O=C(/C=C/B(O)O)Cc1ccncc1

| conformer | shape | ΔE (eV) |
| --- | --- | --- |
| 1 | O1-C2-C3-C4 3°; C3-C4-B5-O6 -4°; C4-B5-O6-H17 179°; C4-B5-O7-H18 0°; O1-C2-C8-C9 109° | 0.000 |
| 2 | O1-C2-C3-C4 -177°; C3-C4-B5-O6 2°; C4-B5-O6-H17 0°; C4-B5-O7-H18 180°; O1-C2-C8-C9 99° | 0.003 |
| 3 | O1-C2-C3-C4 -175°; C3-C4-B5-O6 4°; C4-B5-O6-H17 -179°; C4-B5-O7-H18 1°; O1-C2-C8-C9 101° | 0.013 |

## O=C(/C=C\C(F)(F)F)CB(O)O

| conformer | shape | ΔE (eV) |
| --- | --- | --- |
| 1 | O1-C2-C3-C4 139°; C3-C4-C5-F6 -32°; O1-C2-C9-B10 44°; C2-C9-B10-O11 153°; C9-B10-O11-H17 177°; hydrogen bond O12-H···O1 1.96 Å | 0.000 |
| 2 | O1-C2-C3-C4 53°; C3-C4-C5-F6 -90°; O1-C2-C9-B10 28°; C2-C9-B10-O11 162°; C9-B10-O11-H17 178°; hydrogen bond O12-H···O1 1.92 Å | 0.012 |
| 3 | O1-C2-C3-C4 136°; C3-C4-C5-F6 -31°; O1-C2-C9-B10 50°; C2-C9-B10-O11 151°; C9-B10-O11-H17 -3°; hydrogen bond O12-H···O1 1.99 Å | 0.116 |